Calculated reaction thermochemistry (gas phase, 298.15 K, from a machine-learned potential, ±0.6 kcal/mol)

reaction: type | reaction enthalpy (kcal/mol)
- CSc1occc1Br + O[N+](=O)[O-] (nitric acid) ⇌ CSc1occ([N+](=O)[O-])c1Br + O (water): nitration of the aromatic ring with nitric acid | -23.5
- CSc1occc1Br + ClCl (chlorine) ⇌ ClCSc1occc1Br + Cl (hydrogen chloride): chlorination of a saturated carbon | -27.8
- CSc1occc1Br + Cl (hydrogen chloride) ⇌ CSc1occc1Cl + Br (hydrogen bromide): exchange of bromine for chlorine | 1.7
- CSc1occc1Br + ClCl (chlorine) ⇌ CSc1oc(Cl)cc1Br + Cl (hydrogen chloride): chlorination of the aromatic ring | -26.0
- CSc1occc1Br + ClCl (chlorine) ⇌ CSc1occ(Cl)c1Br + Cl (hydrogen chloride): chlorination of the aromatic ring | -25.5
- CSc1occc1Br + O[N+](=O)[O-] (nitric acid) ⇌ CSc1oc([N+](=O)[O-])cc1Br + O (water): nitration of the aromatic ring with nitric acid | -25.6
- CSc1occc1Br + OO (hydrogen peroxide) ⇌ CS(=O)c1occc1Br + O (water): oxidation of the sulfur atom with hydrogen peroxide | -47.3